# Calculated enthalpies of isomers (gas phase, 298.15 K)

## C3H7BO4 (±1.5 kJ/mol)

| isomer | ΔH relative to the lowest isomer listed (kJ/mol) |
| --- | --- |
| O=CCOCB(O)O | 0.0 |
| OB(O)[C@@H]1CCOO1 | 185.9 |

## C5H8N2O (±0.8 kJ/mol)

| isomer | ΔH relative to the lowest isomer listed (kJ/mol) |
| --- | --- |
| C/N=C/C=C/C(N)=O | 0.0 |
| C/N=C/C=C\C(N)=O | 4.8 |
| C/N=C\C=C\C(N)=O | 14.7 |
| C/N=C\C=C/C(N)=O | 28.7 |

## C11H12F3N (±3 kJ/mol)

| isomer | ΔH relative to the lowest isomer listed (kJ/mol) |
| --- | --- |
| C[C@@]1(C(F)F)CNc2cc(F)ccc2C1 | 0.0 |
| Nc1ccc([C@@H]2CC[C@H]2C(F)(F)F)cc1 | 29.9 |
| NCC/C=C/c1cccc(C(F)(F)F)c1 | 41.9 |
| NC[C@@H]1C[C@H]1c1ccc(C(F)(F)F)cc1 | 73.9 |
| FC(F)(F)CNc1cccc(C2CC2)c1 | 81.9 |
| FC(F)(F)c1cccc(NCC2CC2)c1 | 84.5 |

## C9H13N3 (±2 kJ/mol)

| isomer | ΔH relative to the lowest isomer listed (kJ/mol) |
| --- | --- |
| c1ncc2c(n1)NCCCCC2 | 0.0 |
| NNc1cccc2c1CCCN2 | 79.8 |
| CN(C)c1ccnc(C2CC2)n1 | 89.8 |
| CN(/C=C\N)Cc1ccncc1 | 112.1 |